## Torsional energies (computed, isolated molecules, the rest relaxed at each angle, atoms numbered as in the SMILES, hydrogens last, ±0.1 kcal/mol)

### C=CCc1cccc2ccccc12

C2-C3-C4-C5 angle (degrees),torsional energy (kcal/mol)
0,0.5
60,1.5
120,0.5
180,6.8
240,0.5
300,1.5

### O=C1NC(=O)[C@@H](C2CC2)[C@@H]1[N+](=O)[O-]

C6-C10-N11-O12 angle (degrees),torsional energy (kcal/mol)
0,1.4
60,1.6
120,0.0
180,1.4
240,1.7
300,0.0

### FC(F)(F)c1ccc([C@@H]2C=CCC2)cc1

C7-C8-C9-C10 angle (degrees),torsional energy (kcal/mol)
0,1.2
60,0.3
120,2.0
180,1.2
240,0.3
300,2.0